Bonds broken and formed (computed, isolated molecules, 298.15 K, bond dissociation enthalpies in kJ/mol, ±2 kJ/mol)

CCCN=CCC#N + C -> CCN=CCC#N + CC; broken C-C in CCCN=CCC#N 327.4, C-H in C 438.0; formed C-C in CCN=CCC#N 330.3, C-H in CC 422.8; ΔH 765.4 - 753.1 = 12.3 kJ/mol